**Electron affinities of radicals (calculated, isolated molecules, 298.15 K, from a machine-learned potential, ±2 kJ/mol)**

radical	anion	electron affinity (kJ/mol)
C=CC[N]S(=O)(=O)c1cccc(F)c1	C=CC[N-]S(=O)(=O)c1cccc(F)c1	324